Electron affinities of radicals (calculated, isolated molecules, 298.15 K, ±0.5 kcal/mol)

radical: anion, electron affinity (kcal/mol)
[CH2]C(=O)NCC=CCCC: [CH2-]C(=O)NCC=CCCC, 36.9
[CH2]C(=O)OCC=CCCC: [CH2-]C(=O)OCC=CCCC, 41.2
CCCC=C[CH]S(C)(=O)=O: CCCC=C[CH-]S(C)(=O)=O, 46.3
CCCC=CC[S]: CCCC=CC[S-], 49.1
[CH2]S(=O)(=O)CC=CCCC: [CH2-]S(=O)(=O)CC=CCCC, 53.0
[CH2]S(=O)(=O)OCC=CCCC: [CH2-]S(=O)(=O)OCC=CCCC, 56.3
CCCC=CC[N]C(C)=O: CCCC=CC[N-]C(C)=O, 63.0